Vibrations of CS(=O)(=O)[C@@H]1CNC[C@@H](CNc2cc(NO)ncn2)C1, C11H19N5O3S, calculated (gas phase, harmonic):

Vibrational wavenumbers, cm⁻¹: 45, 63, 71, 79, 92, 134, 145, 169, 180, 197, 209, 232, 242, 263, 267, 285, 307, 347, 354, 387, 427, 447, 460, 469, 491, 506, 509, 536, 548, 592, 636, 701, 711, 719, 739, 772, 783, 795, 801, 844, 858, 897, 903, 923, 953, 963, 977, 978, 989, 993, 1005, 1022, 1024, 1090, 1097, 1117, 1132, 1154, 1162, 1174, 1202, 1229, 1243, 1262, 1273, 1280, 1303, 1319, 1328, 1351, 1354, 1362, 1365, 1368, 1384, 1393, 1398, 1427, 1434, 1458, 1463, 1466, 1482, 1488, 1492, 1495, 1508, 1518, 1532, 1561, 1626, 1649, 2955, 2985, 3027, 3037, 3048, 3055, 3078, 3092, 3104, 3131, 3158, 3164, 3176, 3176, 3212, 3533, 3552, 3560, 3610
Zero-point energy: 8.842 eV
Entropy at 298.15 K (vibrations below 60 cm^-1 counted as 60): 571.6 J/(mol K)
Rotational constants (GHz): 0.400, 0.324, 0.239